Calculated electron affinities of radicals (isolated molecules, 298.15 K, from a machine-learned potential, ±0.6 kcal/mol):

radical: anion; electron affinity (kcal/mol)
[CH2]C(=O)OC(CC=C)Cc1ccc(C)cc1: C=CCC(Cc1ccc(C)cc1)OC([CH2-])=O; 45.1